Calculated conformers (gas phase, atoms numbered as in the SMILES, hydrogens last, machine-learned potential, ±0.4 kJ/mol)

**N[C@@H]1COC(=O)[C@H]1S**

conformer: shape | energy above the lowest (kJ/mol)
1: H9-N1-C2-C3 70°; C5-C7-S8-H15 -34° | 0.0
2: H9-N1-C2-C3 55°; C5-C7-S8-H15 -49° | 0.1
3: H9-N1-C2-C3 -73°; C5-C7-S8-H15 -26° | 4.0
4: H9-N1-C2-C3 -74°; C5-C7-S8-H15 169° | 5.1
5: H9-N1-C2-C3 178°; C5-C7-S8-H15 45° | 7.0

**CS[C@@]1(OCCN)CCCCCO1**

1: C1-S2-C3-O4 -48°; S2-C3-O4-C5 -62°; C3-O4-C5-C6 -180°; O4-C5-C6-N7 64°; C5-C6-N7-H21 -62° | 0.0
2: C1-S2-C3-O4 -65°; S2-C3-O4-C5 -67°; C3-O4-C5-C6 168°; O4-C5-C6-N7 -62°; C5-C6-N7-H21 58° | 5.0
3: C1-S2-C3-O4 -63°; S2-C3-O4-C5 -67°; C3-O4-C5-C6 170°; O4-C5-C6-N7 61°; C5-C6-N7-H21 62° | 5.7
4: C1-S2-C3-O4 -62°; S2-C3-O4-C5 -66°; C3-O4-C5-C6 -106°; O4-C5-C6-N7 -60°; C5-C6-N7-H21 176° | 8.6
5: C1-S2-C3-O4 -49°; S2-C3-O4-C5 -62°; C3-O4-C5-C6 177°; O4-C5-C6-N7 61°; C5-C6-N7-H21 62° | 14.9

**COc1ncc(F)c2c(CC(F)(F)F)cncc12**

1: C1-O2-C3-N4 -1°; C8-C9-C10-C11 88°; C9-C10-C11-F12 65° | 0.0
2: C1-O2-C3-N4 0°; C8-C9-C10-C11 -180°; C9-C10-C11-F12 -61° | 7.8

**CC(=O)/C=C\OC(C)=O**

1: C1-C2-C4-C5 1°; C4-C5-O6-C7 180°; C5-O6-C7-C8 -180° | 0.0
2: C1-C2-C4-C5 -177°; C4-C5-O6-C7 179°; C5-O6-C7-C8 180° | 6.1

**O=C(CCl)OCBr**

1: O1-C2-C3-Cl4 122°; O1-C2-O5-C6 1°; C2-O5-C6-Br7 85° | 0.0
2: O1-C2-C3-Cl4 0°; O1-C2-O5-C6 0°; C2-O5-C6-Br7 179° | 7.5
3: O1-C2-C3-Cl4 -107°; O1-C2-O5-C6 2°; C2-O5-C6-Br7 -180° | 8.9
4: O1-C2-C3-Cl4 106°; O1-C2-O5-C6 171°; C2-O5-C6-Br7 -78° | 23.3
5: O1-C2-C3-Cl4 4°; O1-C2-O5-C6 -174°; C2-O5-C6-Br7 79° | 30.7

**C#CC[C@@](O)(C#N)CCF**

1: C2-C3-C4-O5 -178°; C3-C4-O5-H14 -166°; C3-C4-C8-C9 -174°; C4-C8-C9-F10 -59° | 0.0
2: C2-C3-C4-O5 -53°; C3-C4-O5-H14 49°; C3-C4-C8-C9 -64°; C4-C8-C9-F10 71° | 2.3
3: C2-C3-C4-O5 69°; C3-C4-O5-H14 -165°; C3-C4-C8-C9 -172°; C4-C8-C9-F10 -60° | 3.8
4: C2-C3-C4-O5 -55°; C3-C4-O5-H14 51°; C3-C4-C8-C9 178°; C4-C8-C9-F10 177° | 5.1
5: C2-C3-C4-O5 178°; C3-C4-O5-H14 -80°; C3-C4-C8-C9 50°; C4-C8-C9-F10 54° | 8.9